Computed reaction enthalpies from bond strengths (isolated molecules, 298.15 K, bond dissociation enthalpies in kJ/mol, ±2 kJ/mol)

CC(=O)OCC(=O)c1ccc(C(F)(F)F)cc1 + ClCl -> Cl + CC(=O)OCC(=O)c1ccc(C(F)(F)F)c(Cl)c1
Broken: H-C in CC(=O)OCC(=O)c1ccc(C(F)(F)F)cc1 478.2, Cl-Cl in ClCl 242.0
Formed: H-Cl in Cl 431.1, C-Cl in CC(=O)OCC(=O)c1ccc(C(F)(F)F)c(Cl)c1 396.0
ΔH = 720.2 - 827.1 = -106.9 kJ/mol

CC(=O)OCC(=O)c1ccc(C)cc1 + Cl -> Cc1ccc(Cl)cc1 + CC(=O)OCC=O
Broken: C-C in CC(=O)OCC(=O)c1ccc(C)cc1 415.6, Cl-H in Cl 431.1
Formed: C-Cl in Cc1ccc(Cl)cc1 406.8, C-H in CC(=O)OCC=O 374.7
ΔH = 846.7 - 781.5 = 65.2 kJ/mol

CC(=O)[Si](C)(C)C + ClCl -> CCl + C[Si](C)(C)C(=O)Cl
Broken: C-C in CC(=O)[Si](C)(C)C 312.3, Cl-Cl in ClCl 242.0
Formed: C-Cl in CCl 349.7, C-Cl in C[Si](C)(C)C(=O)Cl 340.7
ΔH = 554.3 - 690.4 = -136.1 kJ/mol

CC(=O)c1ccncc1 + N -> Nc1ccncc1 + CC=O
Broken: C-C in CC(=O)c1ccncc1 400.9, N-H in N 448.6
Formed: C-N in Nc1ccncc1 443.0, C-H in CC=O 372.9
ΔH = 849.5 - 815.9 = 33.6 kJ/mol